Calculated heats of reaction (gas phase, 298.15 K, from a machine-learned potential, ±0.9 kcal/mol):

reaction: type, heat of reaction (kcal/mol)
CC(=O)Oc1cccc(C=CCO)c1 + ClCl ⇌ CC(=O)Oc1cccc(C=CC(O)Cl)c1 + Cl: chlorination of a saturated carbon, -33.3
CC(=O)c1cccc(C=CCC#N)c1 + O[N+](=O)[O-] ⇌ CC(=O)c1cc(C=CCC#N)cc([N+](=O)[O-])c1 + O: nitration of the aromatic ring with nitric acid, -29.2
CC(=O)c1cccc(C=CCC(N)=O)c1 + C=CC=C ⇌ CC(=O)c1cccc(C2CC=CCC2CC(N)=O)c1: Diels-Alder reaction with 1,3-butadiene, -38.1